Computed reaction thermochemistry (isolated molecules, 298.15 K, machine-learned potential, ±2 kJ/mol):

{"reaction": "N#Cc1cncs1 + ClCl → N#Cc1scnc1Cl + Cl", "type": "chlorination of the aromatic ring", "reaction_enthalpy_kj_per_mol": -110.4}
{"reaction": "NCc1cncs1 + ClCl → NCc1scnc1Cl + Cl", "type": "chlorination of the aromatic ring", "reaction_enthalpy_kj_per_mol": -119.2}
{"reaction": "Nc1ccc(-c2cncs2)cc1 + ClCl → Nc1ccc(-c2cncs2)c(Cl)c1 + Cl", "type": "chlorination of the aromatic ring", "reaction_enthalpy_kj_per_mol": -115.1}